Computed bond dissociation enthalpies (isolated molecules, 298.15 K, some bonds left out, from a machine-learned potential, ±0.5 kcal/mol)

CS(=O)C=NN

bond,radicals formed,bond dissociation enthalpy (kcal/mol)
C-S,methyl radical ([CH3]) + NN=C[S]=O,49.7
C-S,C[S]=O + [CH]=NN,55.8
C-H,[CH2]S(=O)C=NN + hydrogen atom ([H]),101.6
C-H,CS(=O)[C]=NN + hydrogen atom ([H]),101.0
N-H,CS(=O)C=N[NH] + hydrogen atom ([H]),92.4

Cc1ccc(C=NN)cc1

bond,radicals formed,bond dissociation enthalpy (kcal/mol)
C-C,methyl radical ([CH3]) + NN=Cc1cc[c]cc1,103.4
C-C,Cc1cc[c]cc1 + [CH]=NN,109.5
N-N,Cc1ccc(C=[N])cc1 + amino radical ([NH2]),63.4
C-H,[CH2]c1ccc(C=NN)cc1 + hydrogen atom ([H]),87.8
C-H,Cc1[c]cc(C=NN)cc1 + hydrogen atom ([H]),112.4
C-H,Cc1c[c]c(C=NN)cc1 + hydrogen atom ([H]),112.2
C-H,Cc1ccc([C]=NN)cc1 + hydrogen atom ([H]),101.5
N-H,Cc1ccc(C=N[NH])cc1 + hydrogen atom ([H]),85.8